**Bond lengths and angles, computed (isolated molecules, atoms numbered as in the SMILES, hydrogens last)**

O=[N+]([O-])[C@@H]1[C@@H]2C[C@@H]2C[C@H]2[C@H]1CCCCN2CCO:

bond: length (Å)
O1=N2: 1.221
N2-O3: 1.221
N2-C4: 1.514
C4-C5: 1.506
C5-C6: 1.502
C6-C7: 1.500
C7-C8: 1.519
C8-C9: 1.531
C9-C10: 1.534
C10-C11: 1.532
C11-C12: 1.528
C12-C13: 1.526
C13-C14: 1.524
C14-N15: 1.464
N15-C16: 1.457
C16-C17: 1.519
C17-O18: 1.412
C10-C4: 1.521
C7-C5: 1.514
N15-C9: 1.457

angle: value (degrees)
O1-N2-O3: 125.1
O1-N2-C4: 118.1
O3-N2-C4: 116.7
N2-C4-C5: 107.1
N2-C4-C10: 110.4
C5-C4-C10: 114.8
C4-C5-C6: 119.8
C4-C5-C7: 119.0
C6-C5-C7: 59.7
C5-C6-C7: 60.5
C6-C7-C8: 120.3
C6-C7-C5: 59.8
C8-C7-C5: 119.7
C7-C8-C9: 112.1

O=[N+]([O-])[C@@H]1[C@H]2NC[C@]21Oc1cccc(S(=O)(=O)C2CCCCC2)c1:

bond: length (Å)
O1=N2: 1.221
N2-O3: 1.225
N2-C4: 1.458
C4-C5: 1.507
C5-N6: 1.469
N6-C7: 1.507
C7-C8: 1.521
C8-O9: 1.370
O9-C10: 1.375
C10:C11: 1.394
C11:C12: 1.386
C12:C13: 1.395
C13:C14: 1.385
C14-S15: 1.767
S15=O16: 1.438
S15=O17: 1.436
S15-C18: 1.787
C18-C19: 1.525
C19-C20: 1.527
C20-C21: 1.525
C21-C22: 1.524
C22-C23: 1.526
C14:C24: 1.393
C8-C4: 1.520
C24:C10: 1.385
C8-C5: 1.501
C23-C18: 1.529

angle: value (degrees)
O1-N2-O3: 125.4
O1-N2-C4: 118.3
O3-N2-C4: 116.3
N2-C4-C5: 116.3
N2-C4-C8: 114.6
C5-C4-C8: 59.5
C4-C5-N6: 105.1
C4-C5-C8: 60.7
N6-C5-C8: 92.0
C5-N6-C7: 89.8
N6-C7-C8: 89.7
C7-C8-O9: 125.7
C7-C8-C4: 107.5
C7-C8-C5: 88.0

O=[N+]([O-])[C@@H]1C[C@@H](Br)N[C@@H]2CSCC[C@](F)(Cl)[C@@]21F:

bond: length (Å)
O1=N2: 1.218
N2-O3: 1.220
N2-C4: 1.509
C4-C5: 1.520
C5-C6: 1.513
C6-Br7: 2.060
C6-N8: 1.393
N8-C9: 1.445
C9-C10: 1.524
C10-S11: 1.799
S11-C12: 1.815
C12-C13: 1.518
C13-C14: 1.527
C14-F15: 1.373
C14-Cl16: 1.772
C14-C17: 1.550
C17-F18: 1.391
C17-C4: 1.544
C17-C9: 1.538

angle: value (degrees)
O1-N2-O3: 125.8
O1-N2-C4: 116.4
O3-N2-C4: 117.8
N2-C4-C5: 109.8
N2-C4-C17: 113.3
C5-C4-C17: 115.0
C4-C5-C6: 111.0
C5-C6-Br7: 107.6
C5-C6-N8: 111.4
Br7-C6-N8: 112.9
C6-N8-C9: 116.1
N8-C9-C10: 111.7
N8-C9-C17: 110.5
C10-C9-C17: 116.1